Tautomers, calculated (isolated molecules, 298.15 K, ±1.4 to 3 kJ/mol)

tautomer A: tautomer B, ΔH (A to B) (kJ/mol), ΔG (A to B) (kJ/mol), B at equilibrium (%)
NCC(=O)NCO: N=CC(O)NCO, 107, 107, <1
NCC(=O)NCO: NC=C(O)NCO, 112, 112, <1
NCC(=O)NCO: NCC(O)=NCO, 64, 62, <1
NCC(=O)NCc1ccc(C(F)(F)F)cc1: NCC(O)=NCc1ccc(C(F)(F)F)cc1, 54, 54, <1
NCC(=O)NCc1ccc(C(F)(F)F)cc1: NC=C(O)NCc1ccc(C(F)(F)F)cc1, 108, 107, <1
NCC(=O)NCc1ccc(C(F)(F)F)cc1: N=CC(O)NCc1ccc(C(F)(F)F)cc1, 100, 101, <1